## Computed conformers of C=C/C=C(/C=O)COC (gas phase, atoms numbered as in the SMILES, hydrogens last, from a machine-learned potential, ±0.004 eV)

| conformer | shape | energy above the lowest (eV) |
| --- | --- | --- |
| 1 | C1-C2-C3-C4 -179°; C3-C4-C5-O6 178°; C3-C4-C7-O8 -64°; C4-C7-O8-C9 -68° | 0.000 |
| 2 | C1-C2-C3-C4 -179°; C3-C4-C5-O6 180°; C3-C4-C7-O8 -68°; C4-C7-O8-C9 -175° | 0.019 |
| 3 | C1-C2-C3-C4 -180°; C3-C4-C5-O6 -180°; C3-C4-C7-O8 0°; C4-C7-O8-C9 -179° | 0.021 |
| 4 | C1-C2-C3-C4 -180°; C3-C4-C5-O6 174°; C3-C4-C7-O8 100°; C4-C7-O8-C9 -74° | 0.064 |
| 5 | C1-C2-C3-C4 179°; C3-C4-C5-O6 -2°; C3-C4-C7-O8 114°; C4-C7-O8-C9 -73° | 0.109 |